Heats of reaction, calculated (isolated molecules, 298.15 K, from a machine-learned potential, ±0.6 kcal/mol)

| reaction | type | reaction enthalpy (kcal/mol) |
| --- | --- | --- |
| C1CNCSCC(Oc2nnsn2)C1 + ClCl ⇌ ClC1SCNCCCC1Oc1nnsn1 + Cl | chlorination of a saturated carbon | -26.8 |
| C1CNOC2OCCCC2C1 + ClCl ⇌ ClC12OCCCC1CCCNO2 + Cl | chlorination of a saturated carbon | -30.6 |
| C1CNSC2CCCSC2C1 + ClCl ⇌ ClC1CCC2SNCCCC2S1 + Cl | chlorination of a saturated carbon | -29.2 |
| C1CNc2n[nH]nc2C1 + ClCl ⇌ ClC1CCNc2n[nH]nc21 + Cl | chlorination of a saturated carbon | -29.9 |
| C1CNc2nnoc2C1 + ClCl ⇌ ClC1CNc2nnoc2C1 + Cl | chlorination of a saturated carbon | -29.1 |
| C1CNc2nonc2C1 + ClCl ⇌ ClC1CCNc2nonc21 + Cl | chlorination of a saturated carbon | -27.8 |
| C1CNc2snnc2C1 + ClCl ⇌ ClC1CCNc2snnc21 + Cl | chlorination of a saturated carbon | -30.2 |
| C1COC2CCC2C1 + [H][H] ⇌ C1CCCOCCC1 | opening of the four-membered ring with hydrogen | -23.6 |